Calculated conformers (isolated molecules, atoms numbered as in the SMILES, hydrogens last, machine-learned potential, ±0.004 eV)

CC[C@H]1C(=O)N[C@H]1c1ccc(Cl)cc1

| conformer | shape | energy above the lowest (eV) |
| --- | --- | --- |
| 1 | C1-C2-C3-C4 73°; N6-C7-C8-C9 19° | 0.000 |
| 2 | C1-C2-C3-C4 180°; N6-C7-C8-C9 -155° | 0.000 |
| 3 | C1-C2-C3-C4 -35°; N6-C7-C8-C9 177° | 0.066 |

CC[C@H]1C(=O)N[C@@H]1c1ccc(Cl)cc1

| conformer | shape | energy above the lowest (eV) |
| --- | --- | --- |
| 1 | C1-C2-C3-C4 -173°; N6-C7-C8-C9 -35° | 0.000 |
| 2 | C1-C2-C3-C4 74°; N6-C7-C8-C9 154° | 0.003 |
| 3 | C1-C2-C3-C4 73°; N6-C7-C8-C9 -35° | 0.004 |
| 4 | C1-C2-C3-C4 -45°; N6-C7-C8-C9 -29° | 0.017 |

CC[C@H]1C(=O)N[C@H]1c1ccc([N+](=O)[O-])cc1

| conformer | shape | energy above the lowest (eV) |
| --- | --- | --- |
| 1 | C1-C2-C3-C4 75°; N6-C7-C8-C9 -167°; C10-C11-N12-O13 -1° | 0.000 |
| 2 | C1-C2-C3-C4 179°; N6-C7-C8-C9 25°; C10-C11-N12-O13 -179° | 0.005 |
| 3 | C1-C2-C3-C4 -36°; N6-C7-C8-C9 176°; C10-C11-N12-O13 178° | 0.064 |

CC[C@H]1CC(=O)N1

| conformer | shape | energy above the lowest (eV) |
| --- | --- | --- |
| 1 | C1-C2-C3-C4 -167° | 0.000 |
| 2 | C1-C2-C3-C4 75° | 0.003 |
| 3 | C1-C2-C3-C4 -49° | 0.042 |

16
CC[C@H]1CC(=O)N1 conformer 1, 0.000 eV
C -0.786 -1.698 1.088
C -0.652 -0.189 0.945
C -0.278 0.220 -0.462
C 0.181 1.684 -0.673
C 1.517 1.085 -1.137
O 2.553 1.513 -1.571
N 1.072 -0.185 -0.882
H -1.551 -2.088 0.416
H 0.156 -2.194 0.851
H -1.058 -1.978 2.104
H -1.594 0.298 1.206
H 0.109 0.189 1.630
H -1.045 -0.095 -1.173
H -0.340 2.235 -1.450
H 0.248 2.279 0.235
H 1.468 -1.077 -1.129

16
CC[C@H]1CC(=O)N1 conformer 2, 0.003 eV
C -0.709 2.006 0.161
C 0.337 0.975 0.561
C -0.181 -0.437 0.397
C -0.271 -0.978 -1.053
C 0.747 -2.038 -0.606
O 1.292 -2.982 -1.112
N 0.803 -1.495 0.650
H -0.320 3.018 0.255
H -1.021 1.862 -0.874
H -1.596 1.928 0.789
H 0.635 1.129 1.600
H 1.237 1.084 -0.047
H -1.104 -0.580 0.964
H -1.230 -1.391 -1.352
H 0.104 -0.299 -1.816
H 1.275 -1.801 1.484

16
CC[C@H]1CC(=O)N1 conformer 3, 0.042 eV
C 0.169 -0.990 -1.526
C -0.952 -0.819 -0.511
C -0.656 0.168 0.606
C 0.685 0.044 1.375
C 0.982 1.464 0.869
O 1.864 2.267 1.013
N -0.197 1.495 0.174
H -0.145 -1.661 -2.324
H 1.063 -1.417 -1.074
H 0.443 -0.037 -1.975
H -1.859 -0.488 -1.023
H -1.194 -1.779 -0.051
H -1.513 0.230 1.279
H 0.595 -0.018 2.455
H 1.373 -0.713 1.010
H -0.659 2.254 -0.298

CC[C@H]1NC(=O)[C@H]1C(=O)O

| conformer | shape | energy above the lowest (eV) |
| --- | --- | --- |
| 1 | C1-C2-C3-N4 69°; C5-C7-C8-O9 150°; C7-C8-O10-H19 6°; hydrogen bond O10-H···O6 2.01 Å | 0.000 |
| 2 | C1-C2-C3-N4 171°; C5-C7-C8-O9 150°; C7-C8-O10-H19 7°; hydrogen bond O10-H···O6 1.98 Å | 0.019 |
| 3 | C1-C2-C3-N4 -43°; C5-C7-C8-O9 152°; C7-C8-O10-H19 6°; hydrogen bond O10-H···O6 2.01 Å | 0.032 |
| 4 | C1-C2-C3-N4 -175°; C5-C7-C8-O9 48°; C7-C8-O10-H19 178° | 0.036 |

19
CC[C@H]1NC(=O)[C@H]1C(=O)O conformer 1, 0.000 eV
C -0.630 0.365 2.466
C -0.760 -0.201 1.059
C -0.228 0.759 0.019
N 1.241 0.946 0.056
C 1.476 0.326 -1.126
O 2.465 -0.061 -1.703
C -0.020 0.209 -1.421
C -0.513 -1.168 -1.797
O -1.620 -1.563 -1.563
O 0.384 -1.914 -2.458
H -1.027 -0.329 3.203
H 0.413 0.554 2.725
H -1.175 1.304 2.561
H -0.220 -1.148 0.980
H -1.802 -0.415 0.823
H -0.762 1.707 0.052
H 1.871 1.178 0.807
H -0.334 0.907 -2.196
H 1.242 -1.455 -2.488

19
CC[C@H]1NC(=O)[C@H]1C(=O)O conformer 2, 0.019 eV
C -0.052 -1.506 -1.895
C 0.808 -0.867 -0.814
C 0.080 -0.753 0.509
N 0.930 -0.327 1.640
C 0.297 0.850 1.851
O 0.513 1.824 2.536
C -0.767 0.526 0.800
C -0.973 1.598 -0.247
O -1.328 1.380 -1.371
O -0.771 2.845 0.199
H -0.947 -0.916 -2.073
H 0.499 -1.575 -2.831
H -0.346 -2.515 -1.605
H 1.700 -1.477 -0.646
H 1.154 0.119 -1.127
H -0.459 -1.674 0.731
H 1.812 -0.669 1.984
H -1.734 0.308 1.253
H -0.418 2.827 1.106

19
CC[C@H]1NC(=O)[C@H]1C(=O)O conformer 3, 0.032 eV
C -1.406 1.019 -0.727
C -1.544 -0.412 -0.225
C -0.244 -1.189 -0.119
N 0.686 -1.027 -1.260
C 1.619 -0.333 -0.562
O 2.599 0.313 -0.855
C 0.899 -0.599 0.759
C 0.673 0.584 1.665
O -0.236 0.659 2.444
O 1.601 1.546 1.562
H -0.974 1.054 -1.727
H -2.385 1.490 -0.772
H -0.788 1.632 -0.073
H -2.006 -0.419 0.763
H -2.209 -0.966 -0.891
H -0.446 -2.236 0.099
H 0.537 -1.086 -2.255
H 1.408 -1.369 1.338
H 2.217 1.338 0.836

19
CC[C@H]1NC(=O)[C@H]1C(=O)O conformer 4, 0.036 eV
C -1.784 -1.264 -0.279
C -0.427 -1.350 0.405
C -0.031 -0.024 1.014
N 1.310 0.031 1.607
C 1.764 1.070 0.854
O 2.791 1.688 0.823
C 0.420 1.152 0.086
C 0.545 0.878 -1.381
O 1.139 -0.048 -1.868
O -0.087 1.811 -2.120
H -2.071 -2.226 -0.698
H -1.770 -0.541 -1.095
H -2.561 -0.958 0.422
H -0.463 -2.089 1.209
H 0.341 -1.668 -0.297
H -0.803 0.316 1.708
H 1.722 -0.442 2.394
H -0.109 2.084 0.263
H 0.074 1.579 -3.044

CC[C@H]1NC(=O)[C@@H]1C(=O)O

| conformer | shape | energy above the lowest (eV) |
| --- | --- | --- |
| 1 | C1-C2-C3-N4 -173°; C5-C7-C8-O9 -79°; C7-C8-O10-H19 -176° | 0.000 |
| 2 | C1-C2-C3-N4 68°; C5-C7-C8-O9 -80°; C7-C8-O10-H19 -176° | 0.002 |
| 3 | C1-C2-C3-N4 68°; C5-C7-C8-O9 -142°; C7-C8-O10-H19 -10°; hydrogen bond O10-H···O6 2.06 Å | 0.019 |

19
CC[C@H]1NC(=O)[C@@H]1C(=O)O conformer 1, 0.000 eV
C 1.548 0.018 1.797
C 1.419 -0.834 0.542
C 0.589 -0.135 -0.510
N 0.277 -0.934 -1.705
C -1.077 -0.833 -1.592
O -1.998 -1.189 -2.270
C -0.932 -0.059 -0.247
C -1.548 1.304 -0.288
O -1.047 2.275 -0.792
O -2.762 1.314 0.287
H 2.139 -0.487 2.557
H 2.029 0.970 1.573
H 0.569 0.234 2.225
H 0.958 -1.797 0.773
H 2.408 -1.046 0.131
H 0.995 0.845 -0.759
H 0.839 -1.218 -2.490
H -1.287 -0.633 0.605
H -3.116 2.205 0.164

19
CC[C@H]1NC(=O)[C@@H]1C(=O)O conformer 2, 0.002 eV
C 2.653 -0.472 -0.506
C 1.527 -0.069 0.435
C 0.205 0.054 -0.289
N -0.342 -1.220 -0.789
C -1.515 -1.147 -0.101
O -2.501 -1.826 -0.062
C -1.059 0.176 0.587
C -1.970 1.324 0.281
O -1.955 1.970 -0.734
O -2.846 1.534 1.277
H 2.777 0.264 -1.301
H 3.599 -0.558 0.024
H 2.445 -1.437 -0.968
H 1.753 0.891 0.903
H 1.421 -0.805 1.234
H 0.235 0.822 -1.062
H -0.088 -1.805 -1.567
H -0.903 0.065 1.657
H -3.436 2.239 0.981

19
CC[C@H]1NC(=O)[C@@H]1C(=O)O conformer 3, 0.019 eV
C 0.144 -2.728 -0.043
C -0.567 -1.439 -0.430
C 0.013 -0.238 0.275
N 1.394 0.126 -0.130
C 1.086 1.408 -0.456
O 1.728 2.394 -0.731
C -0.407 1.163 -0.227
C -1.058 2.118 0.744
O -1.897 1.788 1.533
O -0.640 3.387 0.635
H 0.085 -2.898 1.032
H 1.197 -2.692 -0.324
H -0.300 -3.586 -0.543
H -0.500 -1.280 -1.508
H -1.626 -1.498 -0.172
H -0.087 -0.324 1.357
H 2.287 -0.279 0.098
H -0.982 1.145 -1.153
H 0.131 3.432 0.044